# Calculated conformers of OB(O)[C@@H](Cl)CCCl (isolated molecules, atoms numbered as in the SMILES, hydrogens last, ±0.004 eV)

| conformer | shape | ΔE (eV) |
| --- | --- | --- |
| 1 | H9-O1-B2-O3 -4°; O1-B2-O3-H10 180°; O1-B2-C4-Cl5 177°; B2-C4-C6-C7 -73°; C4-C6-C7-Cl8 59° | 0.000 |
| 2 | H9-O1-B2-O3 5°; O1-B2-O3-H10 -6°; O1-B2-C4-Cl5 1°; B2-C4-C6-C7 -71°; C4-C6-C7-Cl8 63° | 0.255 |
| 3 | H9-O1-B2-O3 0°; O1-B2-O3-H10 1°; O1-B2-C4-Cl5 100°; B2-C4-C6-C7 80°; C4-C6-C7-Cl8 -60° | 0.260 |
| 4 | H9-O1-B2-O3 3°; O1-B2-O3-H10 0°; O1-B2-C4-Cl5 60°; B2-C4-C6-C7 -64°; C4-C6-C7-Cl8 180° | 0.306 |